# Bond strengths of ON1CCOC(F)C1, calculated (gas phase, 298.15 K, some bonds left out, ±0.5 kcal/mol)

bond	radicals formed	bond dissociation enthalpy (kcal/mol)
N-O	hydroxyl radical ([OH]) + FC1C[N]CCO1	60.5
C-F	ON1C[CH]OCC1 + fluorine atom ([F])	114.8
O-H	[O]N1CCOC(F)C1 + hydrogen atom ([H])	73.5
C-H	ON1C[CH]OC(F)C1 + hydrogen atom ([H])	96.5
C-H	ON1CCO[C](F)C1 + hydrogen atom ([H])	97.0